Conformers (computed, isolated molecules, atoms numbered as in the SMILES, hydrogens last, ±0.4 kJ/mol)

**NCc1cccc(NC(=O)Nc2cccs2)c1**

conformer	shape	energy above the lowest (kJ/mol)
1	H18-N1-C2-C3 -66°; N1-C2-C3-C4 147°; C6-C7-N8-C9 -2°; C7-N8-C9-O10 -1°; N8-C9-N11-C12 11°	0.0
2	H18-N1-C2-C3 56°; N1-C2-C3-C4 -100°; C6-C7-N8-C9 170°; C7-N8-C9-O10 2°; N8-C9-N11-C12 11°	0.2
3	H18-N1-C2-C3 -68°; N1-C2-C3-C4 149°; C6-C7-N8-C9 -17°; C7-N8-C9-O10 3°; N8-C9-N11-C12 179°	7.0
4	H18-N1-C2-C3 56°; N1-C2-C3-C4 -94°; C6-C7-N8-C9 -126°; C7-N8-C9-O10 176°; N8-C9-N11-C12 -180°	7.1
5	H18-N1-C2-C3 -67°; N1-C2-C3-C4 -37°; C6-C7-N8-C9 -168°; C7-N8-C9-O10 -2°; N8-C9-N11-C12 -180°	8.6

**NCc1cccc(OC(=O)c2ccc(F)cc2)c1**

conformer	shape	energy above the lowest (kJ/mol)
1	H19-N1-C2-C3 -58°; N1-C2-C3-C4 -92°; C6-C7-O8-C9 118°; C7-O8-C9-O10 0°; O8-C9-C11-C12 178°	0.0
2	H19-N1-C2-C3 -66°; N1-C2-C3-C4 -41°; C6-C7-O8-C9 117°; C7-O8-C9-O10 1°; O8-C9-C11-C12 0°	0.6
3	H19-N1-C2-C3 175°; N1-C2-C3-C4 -37°; C6-C7-O8-C9 118°; C7-O8-C9-O10 0°; O8-C9-C11-C12 178°	0.6
4	H19-N1-C2-C3 58°; N1-C2-C3-C4 87°; C6-C7-O8-C9 -65°; C7-O8-C9-O10 -1°; O8-C9-C11-C12 180°	1.2
5	H19-N1-C2-C3 58°; N1-C2-C3-C4 -89°; C6-C7-O8-C9 -58°; C7-O8-C9-O10 -1°; O8-C9-C11-C12 0°	1.6

**NCc1cccc(OC(=O)c2ncccn2)c1OC(F)(F)F**

conformer	shape	energy above the lowest (kJ/mol)
1	H23-N1-C2-C3 -63°; N1-C2-C3-C4 -107°; C6-C7-O8-C9 111°; C7-O8-C9-O10 -5°; O8-C9-C11-N12 -19°	0.0
2	H23-N1-C2-C3 69°; N1-C2-C3-C4 30°; C6-C7-O8-C9 -109°; C7-O8-C9-O10 4°; O8-C9-C11-N12 -163°	0.1
3	H23-N1-C2-C3 62°; N1-C2-C3-C4 107°; C6-C7-O8-C9 64°; C7-O8-C9-O10 -2°; O8-C9-C11-N12 176°	1.3
4	H23-N1-C2-C3 173°; N1-C2-C3-C4 -26°; C6-C7-O8-C9 -63°; C7-O8-C9-O10 3°; O8-C9-C11-N12 -175°	1.8
5	H23-N1-C2-C3 57°; N1-C2-C3-C4 -73°; C6-C7-O8-C9 62°; C7-O8-C9-O10 -2°; O8-C9-C11-N12 21°	2.7

**NCc1cccc(OC(F)(F)F)c1**

conformer	shape	energy above the lowest (kJ/mol)
1	H14-N1-C2-C3 174°; N1-C2-C3-C4 -38°; C6-C7-O8-C9 3°; C7-O8-C9-F10 179°	0.0
2	H14-N1-C2-C3 -174°; N1-C2-C3-C4 37°; C6-C7-O8-C9 -172°; C7-O8-C9-F10 -64°	0.2
3	H14-N1-C2-C3 58°; N1-C2-C3-C4 -89°; C6-C7-O8-C9 179°; C7-O8-C9-F10 -60°	0.6
4	H14-N1-C2-C3 -58°; N1-C2-C3-C4 -89°; C6-C7-O8-C9 1°; C7-O8-C9-F10 179°	0.8
5	H14-N1-C2-C3 69°; N1-C2-C3-C4 37°; C6-C7-O8-C9 -143°; C7-O8-C9-F10 166°	0.8

**NCc1cccc(OCc2ccncc2)n1**

conformer	shape	energy above the lowest (kJ/mol)
1	H17-N1-C2-C3 63°; N1-C2-C3-C4 -122°; C6-C7-O8-C9 177°; C7-O8-C9-C10 -69°; O8-C9-C10-C11 -34°	0.0
2	H17-N1-C2-C3 64°; N1-C2-C3-C4 -125°; C6-C7-O8-C9 177°; C7-O8-C9-C10 -69°; O8-C9-C10-C11 151°	0.0
3	H17-N1-C2-C3 60°; N1-C2-C3-C4 -121°; C6-C7-O8-C9 -175°; C7-O8-C9-C10 72°; O8-C9-C10-C11 -155°	3.8
4	H17-N1-C2-C3 61°; N1-C2-C3-C4 -124°; C6-C7-O8-C9 -180°; C7-O8-C9-C10 175°; O8-C9-C10-C11 156°	5.8

**NCc1cccc(Oc2noc(/N=N\c3nnno3)n2)c1N**

conformer	shape	energy above the lowest (kJ/mol)
1	H23-N1-C2-C3 -178°; N1-C2-C3-C4 -125°; C6-C7-O8-C9 -107°; C7-O8-C9-N10 -162°; O11-C12-N13-N14 160°; hydrogen bond N22-H···N1 2.12 Å	0.0
2	H23-N1-C2-C3 -60°; N1-C2-C3-C4 133°; C6-C7-O8-C9 -109°; C7-O8-C9-N10 -161°; O11-C12-N13-N14 164°; hydrogen bond N22-H···N1 2.11 Å	2.0
3	H23-N1-C2-C3 -178°; N1-C2-C3-C4 -125°; C6-C7-O8-C9 -101°; C7-O8-C9-N10 -178°; O11-C12-N13-N14 177°; hydrogen bond N22-H···N1 2.11 Å	2.2